## Electron affinities of radicals, calculated (isolated molecules, 298.15 K, machine-learned potential, ±0.5 kcal/mol)

| radical | anion | electron affinity (kcal/mol) |
| --- | --- | --- |
| CSC(O)COP([O])(=O)O | CSC(O)COP(=O)([O-])O | 100.9 |
| C[Si](C)(C)C(CO)OP([O])(=O)O | C[Si](C)(C)C(CO)OP(=O)([O-])O | 108.2 |
| C[Si](C)(C)C(O)COP([O])(=O)O | C[Si](C)(C)C(O)COP(=O)([O-])O | 109.4 |